**Computed bond strengths (gas phase, 298.15 K, some bonds left out, ±0.5 kcal/mol)**

O=CC1COC(Br)C1:

| bond | radicals formed | bond dissociation enthalpy (kcal/mol) |
| --- | --- | --- |
| C-C | formyl radical, [CH]=O + BrC1C[CH]CO1 | 80.6 |
| C-Br | O=CC1C[CH]OC1 + bromine atom, [Br] | 69.1 |
| C-H | O=[C]C1COC(Br)C1 + hydrogen atom, [H] | 89.7 |
| C-H | O=C[C]1COC(Br)C1 + hydrogen atom, [H] | 88.1 |
| C-H | O=CC1[CH]OC(Br)C1 + hydrogen atom, [H] | 96.0 |
| C-H | O=CC1CO[C](Br)C1 + hydrogen atom, [H] | 97.3 |
| C-H | O=CC1[CH]C(Br)OC1 + hydrogen atom, [H] | 96.0 |

O=CC1COC(C=O)C1:

| bond | radicals formed | bond dissociation enthalpy (kcal/mol) |
| --- | --- | --- |
| C-C | formyl radical, [CH]=O + O=CC1C[CH]CO1 | 81.3 |
| C-C | O=CC1C[CH]OC1 + formyl radical, [CH]=O | 77.9 |
| C-H | O=[C]C1COC(C=O)C1 + hydrogen atom, [H] | 89.9 |
| C-H | O=C[C]1COC(C=O)C1 + hydrogen atom, [H] | 88.4 |
| C-H | O=CC1[CH]OC(C=O)C1 + hydrogen atom, [H] | 93.4 |
| C-H | O=C[C]1CC(C=O)CO1 + hydrogen atom, [H] | 80.0 |
| C-H | O=[C]C1CC(C=O)CO1 + hydrogen atom, [H] | 89.5 |
| C-H | O=CC1[CH]C(C=O)OC1 + hydrogen atom, [H] | 98.7 |

O=CC1COC(CO)C1:

| bond | radicals formed | bond dissociation enthalpy (kcal/mol) |
| --- | --- | --- |
| C-C | formyl radical, [CH]=O + OCC1C[CH]CO1 | 81.9 |
| C-C | O=CC1C[CH]OC1 + [CH2]O | 85.6 |
| C-O | [CH2]C1CC(C=O)CO1 + hydroxyl radical, [OH] | 97.5 |
| C-H | O=[C]C1COC(CO)C1 + hydrogen atom, [H] | 90.5 |
| C-H | O=C[C]1COC(CO)C1 + hydrogen atom, [H] | 88.2 |
| C-H | O=CC1[CH]OC(CO)C1 + hydrogen atom, [H] | 93.5 |
| C-H | O=CC1CO[C](CO)C1 + hydrogen atom, [H] | 94.4 |
| C-H | O=CC1COC([CH]O)C1 + hydrogen atom, [H] | 95.5 |
| O-H | [O]CC1CC(C=O)CO1 + hydrogen atom, [H] | 107.2 |
| C-H | O=CC1[CH]C(CO)OC1 + hydrogen atom, [H] | 99.7 |

O=CC1COC(O)C1:

| bond | radicals formed | bond dissociation enthalpy (kcal/mol) |
| --- | --- | --- |
| C-C | formyl radical, [CH]=O + OC1C[CH]CO1 | 81.5 |
| C-O | O=CC1C[CH]OC1 + hydroxyl radical, [OH] | 99.5 |
| C-H | O=[C]C1COC(O)C1 + hydrogen atom, [H] | 89.8 |
| C-H | O=C[C]1COC(O)C1 + hydrogen atom, [H] | 88.0 |
| C-H | O=CC1[CH]OC(O)C1 + hydrogen atom, [H] | 94.7 |
| C-H | O=CC1CO[C](O)C1 + hydrogen atom, [H] | 96.8 |
| O-H | [O]C1CC(C=O)CO1 + hydrogen atom, [H] | 106.3 |
| C-H | O=CC1[CH]C(O)OC1 + hydrogen atom, [H] | 100.5 |

O=CC1COC(S)C1:

| bond | radicals formed | bond dissociation enthalpy (kcal/mol) |
| --- | --- | --- |
| C-C | formyl radical, [CH]=O + SC1C[CH]CO1 | 81.2 |
| C-S | O=CC1C[CH]OC1 + sulfanyl radical, [SH] | 72.1 |
| C-H | O=[C]C1COC(S)C1 + hydrogen atom, [H] | 89.8 |
| C-H | O=C[C]1COC(S)C1 + hydrogen atom, [H] | 88.3 |
| C-H | O=CC1[CH]OC(S)C1 + hydrogen atom, [H] | 95.0 |
| C-H | O=CC1CO[C](S)C1 + hydrogen atom, [H] | 93.8 |
| S-H | O=CC1COC([S])C1 + hydrogen atom, [H] | 88.0 |
| C-H | O=CC1[CH]C(S)OC1 + hydrogen atom, [H] | 100.1 |

O=NOC1CC(O)CO1:

| bond | radicals formed | bond dissociation enthalpy (kcal/mol) |
| --- | --- | --- |
| N-O | [N]=O + [O]C1CC(O)CO1 | 40.7 |
| C-O | [O]N=O + OC1C[CH]OC1 | 62.4 |
| C-O | O=NOC1C[CH]CO1 + hydroxyl radical, [OH] | 95.0 |
| C-H | O=NOC1[CH]C(O)CO1 + hydrogen atom, [H] | 101.2 |
| C-H | O=NOC1C[C](O)CO1 + hydrogen atom, [H] | 97.6 |
| O-H | [O]C1COC(ON=O)C1 + hydrogen atom, [H] | 107.5 |
| C-H | O=NOC1CC(O)[CH]O1 + hydrogen atom, [H] | 95.3 |